**Deprotonation enthalpies of C=CN(C)CCN, computed (gas phase, 298.15 K, machine-learned potential, ±0.4 kcal/mol)**

{"ion_formed": "C=CN(C)CC[NH-]", "atom": "N", "deprotonation_enthalpy_kcal_per_mol": 391.7}